## Geometry (calculated, isolated molecules, Å, at the energy minimum)

### COC(=O)[C@@H]1CCC[C@@H](OC)CO[C@@]1(F)Br, C10H16BrFO4

32
COC(=O)[C@@H]1CCC[C@@H](OC)CO[C@@]1(F)Br
C 4.291 -0.028 -2.072
O 2.929 0.042 -1.630
C 2.728 -0.436 -0.395
O 3.605 -0.836 0.324
C 1.263 -0.356 -0.009
C 1.138 0.507 1.254
C -0.277 0.738 1.787
C -1.303 1.157 0.724
C -2.230 0.037 0.257
O -3.170 0.510 -0.690
C -4.285 1.152 -0.109
C -1.544 -1.119 -0.449
O -0.656 -1.778 0.456
C 0.672 -1.750 0.189
F 1.258 -2.371 1.223
Br 1.061 -2.859 -1.429
H 4.292 0.385 -3.073
H 4.624 -1.063 -2.080
H 4.932 0.550 -1.412
H 0.738 0.105 -0.842
H 1.578 1.475 1.004
H 1.765 0.068 2.029
H -0.628 -0.153 2.307
H -0.201 1.522 2.541
H -1.937 1.946 1.130
H -0.811 1.588 -0.152
H -2.756 -0.370 1.131
H -4.818 0.474 0.563
H -4.000 2.048 0.446
H -4.944 1.440 -0.923
H -1.025 -0.777 -1.344
H -2.290 -1.849 -0.754

Rotational constants (GHz): 0.595, 0.277, 0.237

### COC(=O)[C@@H]1CCC[C@H](OC)CO[C@@]1(F)Br, C10H16BrFO4

32
COC(=O)[C@@H]1CCC[C@H](OC)CO[C@@]1(F)Br
C -2.537 2.680 3.078
O -1.594 1.858 2.378
C -1.839 1.740 1.065
O -2.726 2.313 0.491
C -0.820 0.834 0.401
C -0.083 1.635 -0.681
C 1.024 0.901 -1.441
C 2.014 0.128 -0.557
C 1.780 -1.377 -0.499
O 1.948 -1.849 -1.820
C 1.947 -3.254 -1.944
C 0.446 -1.795 0.100
O -0.639 -1.327 -0.703
C -1.484 -0.418 -0.164
F -2.347 -0.104 -1.139
Br -2.568 -1.284 1.287
H -3.540 2.277 2.958
H -2.232 2.651 4.117
H -2.511 3.696 2.694
H -0.127 0.515 1.176
H -0.824 2.023 -1.380
H 0.352 2.499 -0.172
H 0.598 0.224 -2.178
H 1.571 1.659 -2.002
H 2.024 0.528 0.461
H 3.023 0.256 -0.948
H 2.550 -1.827 0.147
H 2.632 -3.714 -1.225
H 0.950 -3.677 -1.809
H 2.286 -3.479 -2.951
H 0.365 -1.435 1.125
H 0.359 -2.879 0.134

Rotational constants (GHz): 0.633, 0.298, 0.240

### COC(=O)[C@@H]1CCC[C@H](OC)CO[C@]1(F)Br, C10H16BrFO4

32
COC(=O)[C@@H]1CCC[C@H](OC)CO[C@]1(F)Br
C -3.865 -2.463 1.367
O -2.615 -1.962 0.875
C -2.319 -0.722 1.288
O -2.997 -0.092 2.055
C -1.010 -0.241 0.686
C -0.220 0.552 1.724
C 1.150 1.066 1.281
C 2.054 0.010 0.624
C 2.127 0.085 -0.896
O 2.684 1.349 -1.193
C 2.953 1.567 -2.560
C 0.810 -0.153 -1.617
O -0.137 0.877 -1.303
C -1.258 0.501 -0.630
F -2.020 -0.314 -1.431
Br -2.265 2.141 -0.369
H -3.979 -3.445 0.923
H -3.844 -2.529 2.452
H -4.675 -1.805 1.065
H -0.462 -1.141 0.404
H -0.087 -0.114 2.580
H -0.838 1.379 2.070
H 1.646 1.444 2.175
H 1.044 1.914 0.609
H 3.077 0.137 0.978
H 1.750 -0.999 0.918
H 2.809 -0.703 -1.254
H 3.583 2.451 -2.618
H 3.488 0.719 -3.000
H 2.041 1.749 -3.132
H 0.423 -1.143 -1.377
H 0.951 -0.118 -2.695

Rotational constants (GHz): 0.603, 0.297, 0.253

### O=C(O)[C@@H]1CS[C@@]2(CCCCn3cncn3)CC[C@H](O)O[C@@H]2C1, C15H23N3O4S

46
O=C(O)[C@@H]1CS[C@@]2(CCCCn3cncn3)CC[C@H](O)O[C@@H]2C1
O -0.501 2.028 4.830
C 0.535 2.205 4.242
O 1.723 2.287 4.874
C 0.688 2.337 2.747
C -0.663 2.623 2.106
S -0.528 2.863 0.322
C 0.276 1.295 -0.136
C -0.657 0.092 0.064
C -1.779 -0.027 -0.958
C -2.803 -1.092 -0.579
C -2.224 -2.496 -0.442
N -1.570 -2.954 -1.656
C -2.120 -3.450 -2.774
N -1.194 -3.707 -3.681
C -0.058 -3.333 -3.044
N -0.228 -2.868 -1.816
C 0.738 1.445 -1.587
C 1.571 0.233 -1.992
C 2.711 -0.010 -1.017
O 3.362 -1.212 -1.258
O 2.241 -0.045 0.324
C 1.557 1.139 0.701
C 1.333 1.058 2.198
H 1.542 2.163 5.814
H 1.365 3.172 2.556
H -1.085 3.549 2.494
H -1.369 1.828 2.339
H -0.042 -0.809 0.043
H -1.098 0.143 1.063
H -2.292 0.933 -1.052
H -1.368 -0.266 -1.941
H -3.268 -0.837 0.377
H -3.602 -1.113 -1.323
H -1.474 -2.548 0.344
H -3.012 -3.209 -0.203
H -3.179 -3.612 -2.881
H 0.920 -3.405 -3.487
H -0.111 1.575 -2.258
H 1.342 2.354 -1.660
H 0.953 -0.666 -2.014
H 1.994 0.370 -2.988
H 3.472 0.773 -1.101
H 2.703 -1.910 -1.181
H 2.191 2.011 0.486
H 0.705 0.195 2.429
H 2.298 0.896 2.676

Rotational constants (GHz): 0.394, 0.141, 0.127